**Geometry, calculated (gas phase, Å, at the energy minimum)**

32
C14H14F3N
H 1.1563 -1.1031 2.0159
H 2.8224 1.6602 0.0876
C -0.0372 -2.3590 -1.6525
H 0.9741 1.9381 1.7438
H -0.7768 -2.3235 0.9286
C -0.6888 0.3879 -2.3504
C 2.0718 0.8843 0.2258
C 0.2073 0.0818 -1.3317
C 0.1233 2.6232 -2.3104
F -3.0462 -0.4559 1.9440
C -0.7429 -0.2323 1.4520
F -1.6659 -1.5047 3.2244
H 2.5748 -0.0774 0.1050
H 0.4923 -0.0199 3.2075
H 1.1764 -1.4664 -0.2352
C -0.7369 1.6786 -2.8528
H -1.3340 -0.3860 -2.7451
N 1.0009 2.3475 -1.3457
C 1.0502 1.0982 -0.8615
H -1.4197 1.9483 -3.6449
H -0.9660 0.7211 0.9676
C -0.8662 -1.3587 0.4267
C -0.2603 -3.2475 -2.4357
C 1.5219 0.9971 1.6513
F -1.8408 0.6391 3.3498
C -1.8263 -0.3914 2.4934
H 0.1177 3.6448 -2.6677
H 2.3751 1.0669 2.3282
C 0.6353 -0.1499 2.1352
H -1.8501 -1.3230 -0.0413
C 0.2000 -1.2864 -0.6845
H -0.4418 -4.0321 -3.1275
SMILES: C#C[C@@H]1C[C@@H](C(F)(F)F)CCCc2ncccc21